## Calculated conformers (isolated molecules, atoms numbered as in the SMILES, hydrogens last, ±0.1 kcal/mol)

### CC(=O)N[C@@H]1CC[C@H]([C@@H]2CO2)C1

{"conformer": "1", "shape": "C1-C2-N4-C5 179°; C2-N4-C5-C6 -86°; C7-C8-C9-C10 22°; hydrogen bond N4-H···O11 2.10 Å", "energy_above_the_lowest_kcal_per_mol": 0.00}
{"conformer": "2", "shape": "C1-C2-N4-C5 -178°; C2-N4-C5-C6 -162°; C7-C8-C9-C10 28°", "energy_above_the_lowest_kcal_per_mol": 2.77}
{"conformer": "3", "shape": "C1-C2-N4-C5 175°; C2-N4-C5-C6 -82°; C7-C8-C9-C10 28°", "energy_above_the_lowest_kcal_per_mol": 3.06}
{"conformer": "4", "shape": "C1-C2-N4-C5 180°; C2-N4-C5-C6 63°; C7-C8-C9-C10 144°", "energy_above_the_lowest_kcal_per_mol": 3.21}
{"conformer": "5", "shape": "C1-C2-N4-C5 -180°; C2-N4-C5-C6 -166°; C7-C8-C9-C10 146°", "energy_above_the_lowest_kcal_per_mol": 3.22}

### CC(=O)N[C@@H]1CC[C@H]([C@H]2CO2)C1

{"conformer": "1", "shape": "C1-C2-N4-C5 178°; C2-N4-C5-C6 -77°; C7-C8-C9-C10 -152°; hydrogen bond N4-H···O11 2.06 Å", "energy_above_the_lowest_kcal_per_mol": 0.00}
{"conformer": "2", "shape": "C1-C2-N4-C5 -178°; C2-N4-C5-C6 -124°; C7-C8-C9-C10 -156°; hydrogen bond N4-H···O11 2.20 Å", "energy_above_the_lowest_kcal_per_mol": 1.43}
{"conformer": "3", "shape": "C1-C2-N4-C5 177°; C2-N4-C5-C6 -108°; C7-C8-C9-C10 -158°; hydrogen bond N4-H···O11 2.19 Å", "energy_above_the_lowest_kcal_per_mol": 1.45}
{"conformer": "4", "shape": "C1-C2-N4-C5 -177°; C2-N4-C5-C6 -161°; C7-C8-C9-C10 -143°", "energy_above_the_lowest_kcal_per_mol": 2.91}

### O[C@@H]1CC[C@@H](S)c2c1ccnc2COc1nnc[nH]1

{"conformer": "1", "shape": "H20-O1-C2-C3 73°; C4-C5-S6-H27 80°; N11-C12-C13-O14 59°; C12-C13-O14-C15 69°; C13-O14-C15-N16 9°", "energy_above_the_lowest_kcal_per_mol": 0.00}
{"conformer": "2", "shape": "H20-O1-C2-C3 77°; C4-C5-S6-H27 155°; N11-C12-C13-O14 -29°; C12-C13-O14-C15 -66°; C13-O14-C15-N16 -10°", "energy_above_the_lowest_kcal_per_mol": 0.73}
{"conformer": "3", "shape": "H20-O1-C2-C3 60°; C4-C5-S6-H27 64°; N11-C12-C13-O14 57°; C12-C13-O14-C15 70°; C13-O14-C15-N16 8°", "energy_above_the_lowest_kcal_per_mol": 1.31}
{"conformer": "4", "shape": "H20-O1-C2-C3 -58°; C4-C5-S6-H27 -60°; N11-C12-C13-O14 58°; C12-C13-O14-C15 73°; C13-O14-C15-N16 9°", "energy_above_the_lowest_kcal_per_mol": 2.45}
{"conformer": "5", "shape": "H20-O1-C2-C3 -63°; C4-C5-S6-H27 -69°; N11-C12-C13-O14 103°; C12-C13-O14-C15 176°; C13-O14-C15-N16 -6°", "energy_above_the_lowest_kcal_per_mol": 3.05}